Heats of reaction, computed (gas phase, 298.15 K, from a machine-learned potential, ±0.8 kcal/mol):

| reaction | heat of reaction (kcal/mol) | Gibbs energy of reaction (kcal/mol) |
| --- | --- | --- |
| CC(C)N1CCC(C(F)(F)F)C1 + chlorine (ClCl) → CC(C)N1CCC(Cl)(C(F)(F)F)C1 + hydrogen chloride (Cl) | -26.2 | -25.2 |